Relaxed molecules: calculated positions (Å); atoms in the order of the SMILES, hydrogens last

c1ccn(C2CC2)c1

{"atoms": ["C", "C", "C", "N", "C", "C", "C", "C", "H", "H", "H", "H", "H", "H", "H", "H", "H"],
 "positions": [[0.63, 0.279, 2.41], [1.649, 0.918, 1.653], [1.239, 0.919, 0.342], [0.019, 0.298, 0.271], [-0.795, 0.207, -0.898], [-0.226, -0.472, -2.106], [-1.304, -1.144, -1.299], [-0.362, -0.084, 1.533], [0.629, 0.098, 3.47], [2.576, 1.318, 2.022], [1.708, 1.302, -0.547], [-1.447, 1.054, -1.063], [0.774, -0.867, -2.013], [-0.482, -0.069, -3.072], [-2.298, -1.201, -1.712], [-1.008, -1.976, -0.68], [-1.301, -0.583, 1.689]]}

CC(=O)C/C=N\OC(=O)Cc1ccc(F)cc1

{"atoms": ["C", "C", "O", "C", "C", "N", "O", "C", "O", "C", "C", "C", "C", "C", "F", "C", "C", "H", "H", "H", "H", "H", "H", "H", "H", "H", "H", "H", "H"],
 "positions": [[0.407, 1.752, 1.288], [0.153, 0.611, 2.232], [1.004, -0.199, 2.515], [-1.224, 0.522, 2.89], [-2.372, 0.997, 2.054], [-2.717, 0.542, 0.913], [-1.821, -0.49, 0.547], [-2.021, -0.937, -0.737], [-2.881, -0.555, -1.469], [-0.935, -1.932, -1.069], [0.336, -1.191, -1.415], [1.426, -1.2, -0.549], [2.581, -0.485, -0.85], [2.62, 0.236, -2.027], [3.729, 0.933, -2.327], [1.554, 0.272, -2.91], [0.41, -0.447, -2.594], [0.017, 2.685, 1.696], [1.471, 1.837, 1.092], [-0.117, 1.563, 0.349], [-1.37, -0.518, 3.18], [-1.175, 1.119, 3.801], [-3.018, 1.792, 2.406], [-1.287, -2.52, -1.913], [-0.765, -2.586, -0.216], [1.374, -1.75, 0.38], [3.43, -0.48, -0.183], [1.628, 0.851, -3.818], [-0.439, -0.425, -3.265]]}

C=C/C=C(\CC#N)C(=O)CCO

{"atoms": ["C", "C", "C", "C", "C", "C", "N", "C", "O", "C", "C", "O", "H", "H", "H", "H", "H", "H", "H", "H", "H", "H", "H"],
 "positions": [[1.057, 2.131, 2.865], [1.157, 1.844, 1.56], [0.373, 0.79, 0.949], [0.391, 0.461, -0.359], [1.245, 1.183, -1.376], [2.675, 0.952, -1.166], [3.803, 0.78, -0.978], [-0.456, -0.639, -0.889], [-0.454, -0.883, -2.086], [-1.318, -1.445, 0.058], [-2.04, -2.574, -0.656], [-2.968, -2.097, -1.608], [0.383, 1.579, 3.506], [1.647, 2.914, 3.315], [1.849, 2.402, 0.942], [-0.275, 0.238, 1.616], [0.978, 0.827, -2.369], [1.064, 2.258, -1.342], [-0.692, -1.846, 0.86], [-2.049, -0.778, 0.521], [-2.61, -3.152, 0.069], [-1.311, -3.242, -1.122], [-2.445, -1.704, -2.311]]}

CN(C)CC(=C=O)C1CC1

{"atoms": ["C", "N", "C", "C", "C", "C", "O", "C", "C", "C", "H", "H", "H", "H", "H", "H", "H", "H", "H", "H", "H", "H", "H"],
 "positions": [[2.664, 0.997, 0.113], [1.351, 0.557, 0.544], [1.406, 0.094, 1.918], [0.861, -0.488, -0.346], [-0.594, -0.785, -0.112], [-0.972, -1.971, 0.313], [-1.315, -3.029, 0.665], [-1.614, 0.276, -0.326], [-3.002, -0.081, -0.769], [-2.059, 0.582, -1.733], [3.012, 1.799, 0.763], [3.409, 0.185, 0.142], [2.611, 1.378, -0.906], [1.739, 0.906, 2.561], [2.1, -0.754, 2.04], [0.417, -0.223, 2.243], [0.978, -0.125, -1.37], [1.46, -1.409, -0.251], [-1.52, 1.13, 0.332], [-3.819, 0.503, -0.374], [-3.229, -1.125, -0.931], [-2.237, 1.614, -1.992], [-1.647, -0.031, -2.521]]}